Reaction enthalpies from bond strengths, computed (gas phase, 298.15 K, bond dissociation enthalpies in kcal/mol, from a machine-learned potential, ±0.5 kcal/mol)

C=CNC(C=C)C=O + hydrogen bromide, Br -> C=CBr + C=CC(N)C=O; broken C-N in C=CNC(C=C)C=O 102.0, Br-H in hydrogen bromide, Br 87.2; formed C-Br in C=CBr 79.8, N-H in C=CC(N)C=O 101.7; ΔH 189.2 - 181.5 = 7.7 kcal/mol

CC(C)(C)COC(=O)C(N)C=O + hydrogen bromide, Br -> NBr + CC(C)(C)COC(=O)CC=O; broken N-C in CC(C)(C)COC(=O)C(N)C=O 78.0, Br-H in hydrogen bromide, Br 87.2; formed N-Br in NBr 52.1, C-H in CC(C)(C)COC(=O)CC=O 90.7; ΔH 165.2 - 142.8 = 22.4 kcal/mol